Calculated effects of one substituent (isolated molecules, 298.15 K, machine-learned potential, ±2 kJ/mol)

**Bond dissociation enthalpy**

substituent: molecule | product | bond dissociation enthalpy (kJ/mol)
- dimethylamino: CC(=O)Oc1cc(N(C)C)ccn1 | CC(=O)Oc1[c]c(N(C)C)ccn1 + [H] | 468
- methylthio: CSc1ccnc(OC(C)=O)c1 | CSc1[c]c(OC(C)=O)ncc1 + [H] | 471
- benzyl: CC(=O)Oc1cc(Cc2ccccc2)ccn1 | CC(=O)Oc1[c]c(Cc2ccccc2)ccn1 + [H] | 476
- aminomethyl: CC(=O)Oc1cc(CN)ccn1 | CC(=O)Oc1[c]c(CN)ccn1 + [H] | 476
- acetoxy: CC(=O)Oc1ccnc(OC(C)=O)c1 | CC(=O)Oc1[c]c(OC(C)=O)ncc1 + [H] | 480

- ethynyl: C#CCCC(C)NC(C)=O | C#CCC[CH]NC(C)=O + [CH3] | 347
- methoxycarbonyl: COC(=O)CCC(C)NC(C)=O | COC(=O)CC[CH]NC(C)=O + [CH3] | 347
- bromo: CC(=O)NC(C)CCBr | CC(=O)N[CH]CCBr + [CH3] | 350
- H: CCC(C)NC(C)=O | CC[CH]NC(C)=O + [CH3] | 352
- isopropyl: CC(=O)NC(C)CCC(C)C | CC(=O)N[CH]CCC(C)C + [CH3] | 353

**Deprotonation enthalpy**

substituent: molecule | product | deprotonation enthalpy (kJ/mol)
- acetoxy: COCNS(=O)(=O)COC(C)=O | COC[N-]S(=O)(=O)COC(C)=O | 1417
- amino: COCNS(=O)(=O)CN | COC[N-]S(=O)(=O)CN | 1419
- methylthio: COCNS(=O)(=O)CSC | COC[N-]S(=O)(=O)CSC | 1424
- aminomethyl: COCNS(=O)(=O)CCN | COC[N-]S(=O)(=O)CCN | 1425
- dimethylamino: COCNS(=O)(=O)CN(C)C | COC[N-]S(=O)(=O)CN(C)C | 1441